## Electron affinities of radicals, calculated (isolated molecules, 298.15 K, ±2 kJ/mol)

| radical | anion | electron affinity (kJ/mol) |
| --- | --- | --- |
| [NH]Cc1ccc2ccc(CO)cc2n1 | [NH-]Cc1ccc2ccc(CO)cc2n1 | 132.6 |
| NCc1ccc2ccc(C[O])cc2n1 | NCc1ccc2ccc(C[O-])cc2n1 | 227.4 |
| O=C(O)[CH]C(=O)C(=O)C(=O)O | O=C(O)[CH-]C(=O)C(=O)C(=O)O | 347.8 |
| O=C([N]CCO)OCc1ccccc1 | O=C([N-]CCO)OCc1ccccc1 | 300.5 |
| [O]CCNC(=O)OCc1ccccc1 | O=C(NCC[O-])OCc1ccccc1 | 240.5 |
| CC(C)(C)c1cccc(C(=O)[CH]C=O)c1 | CC(C)(C)c1cccc(C(=O)[CH-]C=O)c1 | 290.5 |
| O=C([CH]B(O)O)N=CC(F)F | O=C([CH-]B(O)O)N=CC(F)F | 305.6 |
| [O]B(O)CC(=O)N=CC(F)F | O=C(CB([O-])O)N=CC(F)F | 331.9 |
| [NH]C(=O)c1cnc(C(F)(F)F)cn1 | [NH-]C(=O)c1cnc(C(F)(F)F)cn1 | 348.6 |
| [CH2]C(=O)NC1C=C(c2ccc(F)cc2)C1 | [CH2-]C(=O)NC1C=C(c2ccc(F)cc2)C1 | 166.0 |
| CC(=O)[N]C1C=C(c2ccc(F)cc2)C1 | CC(=O)[N-]C1C=C(c2ccc(F)cc2)C1 | 278.1 |
| COC([O])COC(F)(F)F | COC([O-])COC(F)(F)F | 285.3 |
| CC([CH]C(N)=O)CC(C)(C)C | CC([CH-]C(N)=O)CC(C)(C)C | 154.3 |
| CC(CC([NH])=O)CC(C)(C)C | CC(CC([NH-])=O)CC(C)(C)C | 280.0 |